## Computed reaction enthalpies from bond strengths (gas phase, 298.15 K, bond dissociation enthalpies in kcal/mol, from a machine-learned potential, ±0.5 kcal/mol)

NC(=O)C(Br)CCC=O + hydrogen peroxide (OO) -> hydroxylamine (NO) + O=CCCC(Br)C(=O)O; broken N-C in NC(=O)C(Br)CCC=O 101.6, O-O in hydrogen peroxide (OO) 50.1; formed N-O in hydroxylamine (NO) 63.6, C-O in O=CCCC(Br)C(=O)O 109.9; ΔH 151.7 - 173.5 = -21.8 kcal/mol